Reaction thermochemistry (calculated, isolated molecules, 298.15 K, machine-learned potential, ±0.6 kcal/mol)

reaction: reaction enthalpy (kcal/mol) | ΔG (kcal/mol)
CC=C=CC=O + hydroxylamine (NO) -> CC=C=CC=NO + water (O): -12.4 | -11.0
CC=C=CC=O + methane (C) -> formaldehyde (C=O) + CC=C=CC: 13.6 | 12.6
CC=C=CC=O + water (O) -> CC=C=CC(O)O: -1.8 | 9.3
CC=C=CC=O + hydrogen ([H][H]) -> CC=CCC=O: -36.2 | -27.8
CC=C=CC=O + hydrogen bromide (Br) -> CC=CC(Br)C=O: -23.0 | -12.4
CC=C=CC=O + methanol (CO) -> CC=C=CC(O)OC: -7.3 | 5.2
CC=C=CC=O + hydrogen chloride (Cl) -> CC=C(Cl)CC=O: -22.8 | -12.6
CC=C=CC=O + hydrogen peroxide (OO) -> CC=C=CC(=O)O + water (O): -85.8 | -84.5
C#Cc1ncnn1C#N + hydrogen ([H][H]) -> C=Cc1ncnn1C#N: -47.1 | -38.2
C#Cc1ncnn1C#N + water (O) -> C#Cc1ncnn1C(N)=O: -38.5 | -27.2
C#Cc1ncnn1C#N + nitric acid (O[N+](=O)[O-]) -> C#Cc1nc([N+](=O)[O-])nn1C#N + water (O): -17.6 | -16.4
C#Cc1ncnn1C#N + methane (C) -> acetylene (C#C) + Cc1ncnn1C#N: 0.1 | -0.5
C#Cc1ncnn1C#N + chlorine (ClCl) -> C#Cc1nc(Cl)nn1C#N + hydrogen chloride (Cl): -25.3 | -24.8
Cc1nc(C=O)cs1 + hydrogen peroxide (OO) -> Cc1nc(C(=O)O)cs1 + water (O): -87.0 | -85.4
Cc1nc(C=O)cs1 + methylamine (CN) -> CN=Cc1csc(C)n1 + water (O): -5.7 | -4.5
Cc1nc(C=O)cs1 + water (O) -> Cc1nc(C(O)O)cs1: -4.5 | 6.8
Cc1nc(C=O)cs1 + chlorine (ClCl) -> Cc1nc(C=O)c(Cl)s1 + hydrogen chloride (Cl): -22.5 | -22.1
Cc1nc(C=O)cs1 + hydrogen ([H][H]) -> Cc1nc(CO)cs1: -16.1 | -7.7
Cc1nc(C=O)cs1 + chlorine (ClCl) -> O=Cc1csc(CCl)n1 + hydrogen chloride (Cl): -24.8 | -23.7
Cc1nc(C=O)cs1 + hydroxylamine (NO) -> Cc1nc(C=NO)cs1 + water (O): -13.3 | -11.6
Cc1nc(C=O)cs1 + methanol (CO) -> COC(O)c1csc(C)n1: -9.4 | 3.3
O=C(NCO)NCS + chlorine (ClCl) -> O=C(NCO)NC(S)Cl + hydrogen chloride (Cl): -24.9 | -24.5
O=C(NCO)NCS -> O=CNC(=O)NCS + hydrogen ([H][H]): 6.5 | -2.0
O=C(NCO)NCS + chlorine (ClCl) -> O=C(NCS)NC(O)Cl + hydrogen chloride (Cl): -30.8 | -30.1
O=C(NCO)NCS + water (O) -> NCO + O=C(O)NCS: 5.1 | 3.4
O=C(NCO)NCS + water (O) -> NCS + O=C(O)NCO: 4.3 | 2.7
C=CC=C(C=O)[N+](=O)[O-] + hydrogen bromide (Br) -> C=CC(Br)C(C=O)[N+](=O)[O-]: -8.6 | 1.6
C=CC=C(C=O)[N+](=O)[O-] + 1,3-butadiene (C=CC=C) -> O=CC(=CC1CC=CCC1)[N+](=O)[O-]: -36.2 | -21.5
C=CC=C(C=O)[N+](=O)[O-] + 3 hydrogen ([H][H]) -> C=CC=C(N)C=O + 2 water (O): -118.6 | -115.0
C=CC=C(C=O)[N+](=O)[O-] + water (O) -> C=CC=C(C(O)O)[N+](=O)[O-]: -5.8 | 6.0
C=CC=C(C=O)[N+](=O)[O-] + hydrogen ([H][H]) -> CCC=C(C=O)[N+](=O)[O-]: -26.5 | -18.0
C=CC=C(C=O)[N+](=O)[O-] + methylamine (CN) -> C=CC=C(C=NC)[N+](=O)[O-] + water (O): -7.1 | -5.8
C=CC=C(C=O)[N+](=O)[O-] + hydrogen chloride (Cl) -> O=CC(=CCCCl)[N+](=O)[O-]: -10.1 | 0.6
C=CC=C(C=O)[N+](=O)[O-] + 1,3-butadiene (C=CC=C) -> C=CC1CC=CCC1(C=O)[N+](=O)[O-]: -36.9 | -21.6
C=CC(C)CCC=O + hydrogen bromide (Br) -> CC(CCBr)CCC=O: -15.7 | -4.9
C=CC(C)CCC=O + hydrogen peroxide (OO) -> C=CC(C)CCC(=O)O + water (O): -88.8 | -87.4
C=CC(C)CCC=O + water (O) -> CC(O)C(C)CCC=O: -11.5 | 0.5
C=CC(C)CCC=O + hydroxylamine (NO) -> C=CC(C)CCC=NO + water (O): -12.0 | -11.1
C=CC(C)CCC=O + hydrogen chloride (Cl) -> CC(Cl)C(C)CCC=O: -16.6 | -5.6
C=CC(C)CCC=O + hydrogen chloride (Cl) -> CC(CCCl)CCC=O: -13.6 | -3.1
C=CC(C)CCC=O + water (O) -> CC(CCO)CCC=O: -7.0 | 3.9
C=CC(C)CCC=O + chlorine (ClCl) -> C=CC(C)(Cl)CCC=O + hydrogen chloride (Cl): -31.9 | -30.9
COCC=C[N+](=O)[O-] + methane (C) -> C=C[N+](=O)[O-] + CCOC: 4.8 | 3.0
COCC=C[N+](=O)[O-] + water (O) -> COCC(O)C[N+](=O)[O-]: -12.9 | -1.4
COCC=C[N+](=O)[O-] + hydrogen bromide (Br) -> COCC(Br)C[N+](=O)[O-]: -16.8 | -6.1
COCC=C[N+](=O)[O-] + chlorine (ClCl) -> COC(Cl)C=C[N+](=O)[O-] + hydrogen chloride (Cl): -31.4 | -30.7
COCC=C[N+](=O)[O-] + 1,3-butadiene (C=CC=C) -> COCC1CC=CCC1[N+](=O)[O-]: -43.5 | -28.6
COCC=C[N+](=O)[O-] + 3 hydrogen ([H][H]) -> COCC=CN + 2 water (O): -109.7 | -106.0
COCC=C[N+](=O)[O-] + hydrogen bromide (Br) -> COCCC(Br)[N+](=O)[O-]: -14.1 | -3.2
COCC=C[N+](=O)[O-] + hydrogen chloride (Cl) -> COCCC(Cl)[N+](=O)[O-]: -12.2 | -1.4
NC([SiH3])C(=O)O -> NC[SiH3] + carbon dioxide (O=C=O): -3.9 | -14.3
NC([SiH3])C(=O)O + methylamine (CN) -> CNC(=O)C(N)[SiH3] + water (O): -8.0 | -7.4
NC([SiH3])C(=O)O + methane (C) -> CC(N)[SiH3] + formic acid (O=CO): 11.2 | 9.6
NC([SiH3])C(=O)O + methane (C) -> acetic acid (CC(=O)O) + NC[SiH3]: 5.2 | 2.8
NC([SiH3])C(=O)O + methanol (CO) -> COC(=O)C(N)[SiH3] + water (O): -5.0 | -3.9
NC([SiH3])C(=O)O + chlorine (ClCl) -> NC([SiH3])(Cl)C(=O)O + hydrogen chloride (Cl): -30.2 | -29.1
CN=C(CO)C(F)(F)F + hydrogen ([H][H]) -> CNC(CO)C(F)(F)F: -26.5 | -17.7
CN=C(CO)C(F)(F)F + methane (C) -> ethanol (CCO) + CN=CC(F)(F)F: 5.5 | 2.7
CN=C(CO)C(F)(F)F + methane (C) -> CC(F)(F)F + CN=CCO: -5.5 | -6.9
CN=C(CO)C(F)(F)F -> CN=C(C=O)C(F)(F)F + hydrogen ([H][H]): 24.3 | 15.4
CN=C(CO)C(F)(F)F + chlorine (ClCl) -> CN=C(C(O)Cl)C(F)(F)F + hydrogen chloride (Cl): -30.9 | -30.1
CN=C(CO)C(F)(F)F + chlorine (ClCl) -> OCC(=NCCl)C(F)(F)F + hydrogen chloride (Cl): -26.0 | -25.4
CC#CCN=CC=O + hydrogen cyanide (C#N) -> CC#CCN=CC(O)C#N: -14.3 | -2.9
CC#CCN=CC=O + methanol (CO) -> CC#CCN=CC(O)OC: -12.9 | 0.1
CC#CCN=CC=O + hydrogen ([H][H]) -> CC=CCN=CC=O: -41.1 | -31.4
CC#CCN=CC=O + chlorine (ClCl) -> O=CC=NCC#CCCl + hydrogen chloride (Cl): -23.7 | -22.8
CC#CCN=CC=O + hydrogen ([H][H]) -> CC#CCN=CCO: -20.4 | -11.7
CC#CCN=CC=O + hydrogen ([H][H]) -> CC#CCNCC=O: -23.3 | -14.5
CC#CCN=CC=O + methylamine (CN) -> CC#CCN=CC=NC + water (O): -7.9 | -6.4
CC#CCN=CC=O + hydrogen peroxide (OO) -> CC#CCN=CC(=O)O + water (O): -87.5 | -85.9
C=CC(COC)OC=N + 1,3-butadiene (C=CC=C) -> COCC(OC=N)C1CC=CCC1: -40.8 | -25.8
C=CC(COC)OC=N + hydrogen bromide (Br) -> COCC(OC=N)C(C)Br: -19.8 | -8.6
C=CC(COC)OC=N + water (O) -> COCC(CCO)OC=N: -13.5 | -1.0
C=CC(COC)OC=N + methane (C) -> C=CCOC=N + CCOC: 4.2 | 2.1
C=CC(COC)OC=N + hydrogen chloride (Cl) -> COCC(OC=N)C(C)Cl: -18.3 | -7.3
C=CC(COC)OC=N + chlorine (ClCl) -> C=CC(COCCl)OC=N + hydrogen chloride (Cl): -32.3 | -31.5
C=CC(COC)OC=N + hydrogen bromide (Br) -> COCC(CCBr)OC=N: -19.2 | -8.0
C=CC(COC)OC=N + hydrogen ([H][H]) -> CCC(COC)OC=N: -32.0 | -23.5
O=[N+]([O-])N1CCCCC1 + chlorine (ClCl) -> O=[N+]([O-])N1CCCC(Cl)C1 + hydrogen chloride (Cl): -30.5 | -30.0
O=[N+]([O-])N1CCCCC1 + chlorine (ClCl) -> O=[N+]([O-])N1CCCCC1Cl + hydrogen chloride (Cl): -31.9 | -31.5